## Reaction thermochemistry (computed, isolated molecules, 298.15 K, from a machine-learned potential, ±3 kJ/mol)

reaction	reaction enthalpy (kJ/mol)
C=CS(=O)(=O)CCCC(C)=O + chlorine, ClCl → C=CS(=O)(=O)CC(Cl)CC(C)=O + hydrogen chloride, Cl	-119
C=CS(=O)(=O)CCCC(C)=O + water, O → CC(=O)CCCS(=O)(=O)CCO	-49
CCCN(C=O)CCN + methane, C → CCCN(C)C=O + ethylamine, CCN	21
CCCN(C=O)CCN + water, O → CCCNCCN + formic acid, O=CO	40
CN(C)c1cccc(CCS)c1 + chlorine, ClCl → CN(C)c1cccc(CCS)c1Cl + hydrogen chloride, Cl	-115
CN(C)c1cccc(CCS)c1 + chlorine, ClCl → CN(C)c1cc(Cl)cc(CCS)c1 + hydrogen chloride, Cl	-126
CS(=O)(=O)C1=NOCC1 + hydrogen, [H][H] → CS(=O)(=O)C1CCON1	-70
CS(=O)(=O)C1=NOCC1 + chlorine, ClCl → O=S(=O)(CCl)C1=NOCC1 + hydrogen chloride, Cl	-88
CC(C)(C)CC(=O)Nc1cccc(S)c1 + methane, C → CC(=O)Nc1cccc(S)c1 + neopentane, CC(C)(C)C	9
CC(C)(C)CC(=O)Nc1cccc(S)c1 + chlorine, ClCl → CC(C)(CCl)CC(=O)Nc1cccc(S)c1 + hydrogen chloride, Cl	-130
N#CC1CCOCO1 + chlorine, ClCl → N#CC1CCOC(Cl)O1 + hydrogen chloride, Cl	-127
N#CC1CCOCO1 + methane, C → hydrogen cyanide, C#N + CC1CCOCO1	14
3-(2-thienyl)pyridine, c1cncc(-c2cccs2)c1 + chlorine, ClCl → Clc1csc(-c2cccnc2)c1 + hydrogen chloride, Cl	-116
3-(2-thienyl)pyridine, c1cncc(-c2cccs2)c1 + chlorine, ClCl → Clc1ccsc1-c1cccnc1 + hydrogen chloride, Cl	-113
C=CCC=Cc1cccc(C(=O)O)c1 + nitric acid, O[N+](=O)[O-] → C=CCC=Cc1cc(C(=O)O)ccc1[N+](=O)[O-] + water, O	-108
C=CCC=Cc1cccc(C(=O)O)c1 + chlorine, ClCl → C=CCC=Cc1cccc(C(=O)O)c1Cl + hydrogen chloride, Cl	-96